# Calculated reaction thermochemistry (gas phase, 298.15 K, ±0.03 eV)

reaction: heat of reaction (eV)
NC(=O)C1CCC(F)CC1 + O → N + O=C(O)C1CCC(F)CC1: 0.034
CSCC(=O)N(C)CC(F)(F)F + OO → CN(CC(F)(F)F)C(=O)CS(C)=O + O: -2.304